# Tautomers, calculated (isolated molecules, 298.15 K, ±0.5 kcal/mol)

tautomer A: tautomer B, ΔH (A to B) (kcal/mol), ΔG (A to B) (kcal/mol), B at equilibrium (%)
NC(O)=C1CC(F)CC=C1O: NC(=O)C1CC(F)CCC1=O, -26.6, -26.6, >99
NC(=O)C1CC(F)CC=C1O: NC(=O)C1CC(F)CCC1=O, -8.4, -9.1, >99
N=C(O)C1CC(F)CCC1=O: NC(=O)C1CC(F)CCC1=O, -12.9, -13.2, >99
NC(O)=C1CC(F)CCC1=O: NC(=O)C1CC(F)CCC1=O, -3.3, -3.8, >99